# Electron affinities of radicals, computed (isolated molecules, 298.15 K, ±2 kJ/mol)

radical: anion | electron affinity (kJ/mol)
CC(C)(C)CC(C=O)C[NH]: CC(C)(C)CC(C=O)C[NH-] | 122
C#Cc1nc(C=O)cc(C[NH])n1: C#Cc1nc(C=O)cc(C[NH-])n1 | 175
CC(C)(C)C[C](C=O)CN: CC(C)(C)C[C-](C=O)CN | 181
O=C1NC(=O)C(CCO)[C]1c1ccc(F)cc1: O=C1NC(=O)C(CCO)[C-]1c1ccc(F)cc1 | 247
O=C1NC(=O)C(c2ccc(F)cc2)[C]1CCO: O=C1NC(=O)C(c2ccc(F)cc2)[C-]1CCO | 257
[O]CCC1C(=O)NC(=O)C1c1ccc(F)cc1: O=C1NC(=O)C(c2ccc(F)cc2)C1CC[O-] | 272
[O]CC(=O)COP(=O)(O)O: O=C(C[O-])COP(=O)(O)O | 294
[C]#Cc1nc(C=O)cc(CN)n1: [C-]#Cc1nc(C=O)cc(CN)n1 | 368
COC(=O)c1cccc(C([O])=O)c1[N+](=O)[O-]: COC(=O)c1cccc(C(=O)[O-])c1[N+](=O)[O-] | 405
O=C1[N]C(=O)C(c2ccc(F)cc2)C1CCO: O=C1[N-]C(=O)C(c2ccc(F)cc2)C1CCO | 443
[O]P(=O)(O)OCC(=O)CO: O=C(CO)COP(=O)([O-])O | 452